## Vibrations (computed, gas phase, harmonic)

### N#Cc1ncc(N)nn1, C4H3N5

Vibrational wavenumbers, cm⁻¹: 85, 158, 242, 346, 376, 394, 452, 466, 501, 552, 585, 667, 743, 808, 868, 940, 1053, 1079, 1147, 1302, 1307, 1392, 1469, 1558, 1606, 1656, 2298, 3166, 3592, 3719
Zero-point energy: 49.4 kcal/mol
Entropy at 298.15 K (vibrations below 60 cm^-1 counted as 60): 354.1 J/(mol K)
Rotational constants (GHz): 6.065, 1.078, 0.916

### N#Cc1ncc(O[C@H]2CCc3ccsc32)cn1, C12H9N3OS

Vibrational wavenumbers, cm⁻¹: 25, 51, 57, 96, 126, 144, 183, 209, 256, 269, 314, 405, 427, 437, 477, 498, 530, 550, 555, 564, 595, 639, 659, 696, 728, 743, 799, 801, 852, 857, 869, 898, 928, 932, 969, 977, 998, 1045, 1048, 1068, 1106, 1186, 1197, 1218, 1227, 1256, 1275, 1298, 1307, 1308, 1335, 1358, 1377, 1418, 1423, 1469, 1474, 1480, 1503, 1576, 1590, 1619, 2294, 3054, 3067, 3079, 3102, 3134, 3189, 3194, 3221, 3250
Zero-point energy: 119.9 kcal/mol
Entropy at 298.15 K (vibrations below 60 cm^-1 counted as 60): 492.8 J/(mol K)
Rotational constants (GHz): 0.960, 0.248, 0.214

### N#Cc1ncc(OCB(O)O)cn1, C6H6BN3O3

Vibrational wavenumbers, cm⁻¹: 32, 43, 64, 98, 146, 200, 260, 272, 324, 424, 434, 440, 454, 479, 487, 547, 555, 592, 596, 664, 706, 783, 799, 856, 918, 925, 948, 968, 1015, 1041, 1073, 1233, 1262, 1278, 1280, 1302, 1347, 1414, 1420, 1446, 1472, 1485, 1592, 1622, 2294, 3039, 3102, 3190, 3194, 3871, 3875
Zero-point energy: 82.7 kcal/mol
Entropy at 298.15 K (vibrations below 60 cm^-1 counted as 60): 451.7 J/(mol K)
Rotational constants (GHz): 1.992, 0.401, 0.367